Calculated conformers (isolated molecules, atoms numbered as in the SMILES, hydrogens last, ±0.1 kcal/mol):

**O=C1[C@@H](F)CC[C@@H]1c1ccc(F)cc1**

| conformer | shape | ΔE (kcal/mol) |
| --- | --- | --- |
| 1 | C6-C7-C8-C9 -175° | 0.00 |
| 2 | C6-C7-C8-C9 -7° | 0.66 |
| 3 | C6-C7-C8-C9 69° | 1.47 |

**CNc1cn[nH]c1**

| conformer | shape | ΔE (kcal/mol) |
| --- | --- | --- |
| 1 | C1-N2-C3-C4 169° | 0.00 |
| 2 | C1-N2-C3-C4 -19° | 0.77 |

**CC(=O)OC/N=C\CBr**

| conformer | shape | ΔE (kcal/mol) |
| --- | --- | --- |
| 1 | C1-C2-O4-C5 175°; C2-O4-C5-N6 -78°; O4-C5-N6-C7 175°; N6-C7-C8-Br9 101° | 0.00 |
| 2 | C1-C2-O4-C5 -174°; C2-O4-C5-N6 78°; O4-C5-N6-C7 -174°; N6-C7-C8-Br9 113° | 0.52 |
| 3 | C1-C2-O4-C5 -180°; C2-O4-C5-N6 -178°; O4-C5-N6-C7 -177°; N6-C7-C8-Br9 106° | 0.78 |
| 4 | C1-C2-O4-C5 -177°; C2-O4-C5-N6 178°; O4-C5-N6-C7 56°; N6-C7-C8-Br9 143° | 1.32 |
| 5 | C1-C2-O4-C5 -178°; C2-O4-C5-N6 -174°; O4-C5-N6-C7 58°; N6-C7-C8-Br9 -110° | 1.54 |

**NC(=O)CC(=O)NCS**

| conformer | shape | ΔE (kcal/mol) |
| --- | --- | --- |
| 1 | H10-N1-C2-O3 -2°; N1-C2-C4-C5 -129°; C2-C4-C5-O6 139°; C4-C5-N7-C8 175°; C5-N7-C8-S9 -73°; hydrogen bond N7-H···O3 1.98 Å | 0.00 |
| 2 | H10-N1-C2-O3 -1°; N1-C2-C4-C5 -129°; C2-C4-C5-O6 153°; C4-C5-N7-C8 -173°; C5-N7-C8-S9 75°; hydrogen bond N7-H···O3 1.99 Å | 0.28 |
| 3 | H10-N1-C2-O3 8°; N1-C2-C4-C5 44°; C2-C4-C5-O6 -53°; C4-C5-N7-C8 174°; C5-N7-C8-S9 -77°; hydrogen bond N1-H···O6 2.03 Å | 0.31 |
| 4 | H10-N1-C2-O3 8°; N1-C2-C4-C5 44°; C2-C4-C5-O6 -54°; C4-C5-N7-C8 -176°; C5-N7-C8-S9 77°; hydrogen bond N1-H···O6 2.04 Å | 0.40 |

**C=C[C@@H](F)OC(=O)CC#CC**

| conformer | shape | ΔE (kcal/mol) |
| --- | --- | --- |
| 1 | C1-C2-C3-F4 120°; C2-C3-O5-C6 159°; C3-O5-C6-O7 -3°; O5-C6-C8-C9 179° | 0.00 |
| 2 | C1-C2-C3-F4 5°; C2-C3-O5-C6 158°; C3-O5-C6-O7 -5°; O5-C6-C8-C9 178° | 0.29 |
| 3 | C1-C2-C3-F4 118°; C2-C3-O5-C6 157°; C3-O5-C6-O7 -4°; O5-C6-C8-C9 -64° | 0.44 |
| 4 | C1-C2-C3-F4 6°; C2-C3-O5-C6 156°; C3-O5-C6-O7 -1°; O5-C6-C8-C9 66° | 0.49 |
| 5 | C1-C2-C3-F4 -129°; C2-C3-O5-C6 158°; C3-O5-C6-O7 -3°; O5-C6-C8-C9 180° | 0.59 |

**CN(C)/C=C/[C@@H](C=O)[S@@](C)=O**

| conformer | shape | ΔE (kcal/mol) |
| --- | --- | --- |
| 1 | C1-N2-C4-C5 -151°; C4-C5-C6-C7 161°; C5-C6-C7-O8 21°; C5-C6-S9-C10 -52° | 0.00 |
| 2 | C1-N2-C4-C5 150°; C4-C5-C6-C7 -61°; C5-C6-C7-O8 -139°; C5-C6-S9-C10 177° | 0.70 |
| 3 | C1-N2-C4-C5 -150°; C4-C5-C6-C7 119°; C5-C6-C7-O8 -138°; C5-C6-S9-C10 -178° | 0.83 |
| 4 | C1-N2-C4-C5 8°; C4-C5-C6-C7 137°; C5-C6-C7-O8 2°; C5-C6-S9-C10 69° | 0.92 |
| 5 | C1-N2-C4-C5 -149°; C4-C5-C6-C7 133°; C5-C6-C7-O8 4°; C5-C6-S9-C10 72° | 1.31 |